Acidities of CN(C)COC[N+](=O)[O-], calculated (gas phase, 298.15 K, from a machine-learned potential, ±2 kJ/mol):

ion formed: atom | deprotonation enthalpy (kJ/mol)
- CN(C)CO[CH-][N+](=O)[O-]: C | 1485.2